Acidities (calculated, gas phase, 298.15 K, ±0.02 eV):

CC(=O)OC(=O)C1CO1

ion formed	atom	deprotonation enthalpy (eV)
[CH2-]C(=O)OC(=O)C1CO1	C	15.201
CC(=O)OC(=O)[C-]1CO1	C	15.844

CC(C)C(=O)C1CO1

ion formed	atom	deprotonation enthalpy (eV)
C[C-](C)C(=O)C1CO1	C	15.772
CC(C)C(=O)[C-]1CO1	C	16.339

CCC(=O)C1CO1

ion formed	atom	deprotonation enthalpy (eV)
C[CH-]C(=O)C1CO1	C	15.712
CCC(=O)[C-]1CO1	C	16.410

CN(C)C(=O)C1CO1

ion formed	atom	deprotonation enthalpy (eV)
CN(C)C(=O)[C-]1CO1	C	16.554

CS(=O)(=O)C(=O)C1CO1

ion formed	atom	deprotonation enthalpy (eV)
CS(=O)(=O)C(=O)[C-]1CO1	C	15.130
[CH2-]S(=O)(=O)C(=O)C1CO1	C	15.308

CSC(=O)C1CO1

ion formed	atom	deprotonation enthalpy (eV)
CSC(=O)[C-]1CO1	C	16.206